Vibrations, calculated (isolated molecules, harmonic)

CCN(C)C(=O)CC(C)C, C8H17NO:

Vibrational wavenumbers, cm⁻¹: 23, 66, 67, 83, 130, 164, 170, 229, 230, 261, 274, 328, 375, 403, 405, 445, 512, 593, 622, 791, 800, 854, 907, 925, 934, 979, 991, 1037, 1099, 1113, 1129, 1141, 1156, 1189, 1208, 1268, 1279, 1300, 1348, 1371, 1392, 1396, 1404, 1415, 1420, 1456, 1465, 1479, 1494, 1498, 1500, 1501, 1506, 1511, 1514, 1521, 1542, 1710, 3019, 3022, 3025, 3025, 3041, 3053, 3058, 3071, 3078, 3093, 3102, 3109, 3110, 3128, 3132, 3139, 3176
Zero-point energy: 642 kJ/mol
Entropy at 298.15 K (vibrations below 60 cm^-1 counted as 60): 464.9 J/(mol K)
Rotational constants (GHz): 2.625, 0.661, 0.601

CCN(C)C(=O)CC(F)(F)F, C6H10F3NO:

Vibrational wavenumbers, cm⁻¹: 37, 54, 81, 89, 116, 172, 191, 223, 271, 324, 361, 410, 448, 489, 532, 544, 591, 631, 720, 786, 806, 868, 933, 955, 1037, 1088, 1107, 1118, 1156, 1178, 1212, 1272, 1284, 1307, 1353, 1380, 1394, 1418, 1455, 1477, 1488, 1495, 1501, 1507, 1513, 1545, 1721, 3039, 3046, 3063, 3098, 3105, 3116, 3132, 3143, 3164, 3191
Zero-point energy: 435 kJ/mol
Entropy at 298.15 K (vibrations below 60 cm^-1 counted as 60): 451.9 J/(mol K)
Rotational constants (GHz): 1.909, 0.687, 0.639

CCN(C)C(=O)CC(N)=O, C6H12N2O2:

Vibrational wavenumbers, cm⁻¹: 46, 57, 73, 111, 120, 171, 232, 243, 316, 391, 403, 423, 465, 469, 537, 587, 620, 676, 699, 803, 821, 912, 952, 966, 1022, 1099, 1114, 1128, 1158, 1170, 1218, 1279, 1306, 1327, 1375, 1390, 1427, 1437, 1468, 1490, 1506, 1510, 1516, 1525, 1541, 1621, 1696, 1764, 3037, 3041, 3068, 3084, 3098, 3106, 3124, 3130, 3180, 3189, 3539, 3702
Zero-point energy: 493 kJ/mol
Entropy at 298.15 K (vibrations below 60 cm^-1 counted as 60): 440.2 J/(mol K)
Rotational constants (GHz): 1.862, 1.021, 0.746

CCN(C)C(=O)CCCO, C7H15NO2:

Vibrational wavenumbers, cm⁻¹: 45, 75, 102, 107, 133, 173, 185, 220, 246, 327, 349, 402, 436, 480, 510, 590, 631, 699, 744, 796, 824, 874, 950, 963, 1013, 1051, 1091, 1092, 1111, 1119, 1153, 1162, 1208, 1233, 1292, 1310, 1322, 1352, 1377, 1393, 1413, 1417, 1443, 1454, 1477, 1489, 1495, 1498, 1500, 1514, 1517, 1522, 1542, 1684, 3005, 3034, 3037, 3042, 3044, 3078, 3087, 3097, 3107, 3122, 3125, 3130, 3153, 3166, 3706
Zero-point energy: 586 kJ/mol
Entropy at 298.15 K (vibrations below 60 cm^-1 counted as 60): 443.2 J/(mol K)
Rotational constants (GHz): 1.947, 0.905, 0.754